**Enthalpies of homolysis (calculated, isolated molecules, 298.15 K, ±1.9 kJ/mol)**

C=CC=NC(C)=O

bond,radicals formed,enthalpy of homolysis (kJ/mol)
C-H,[CH]=CC=NC(C)=O + [H],471.2
C-H,C=[C]C=NC(C)=O + [H],443.8
C-C,[CH]=C + [CH]=NC(C)=O,442.9
C-H,C=C[C]=NC(C)=O + [H],411.7
C-H,[CH2]C(=O)N=CC=C + [H],404.9
C-N,C=CC=[N] + C[C]=O,325.3
C-C,C=CC=N[C]=O + [CH3],269.6

C#CCCCC1CC1

bond,radicals formed,enthalpy of homolysis (kJ/mol)
C-H,[C]#CCCCC1CC1 + [H],556.5
C-C,[C]#C + [CH2]CCC1CC1,525.2
C-H,C#CCCCC1[CH]C1 + [H],454.6
C-H,C#CCCC[C]1CC1 + [H],443.9
C-H,C#CC[CH]CC1CC1 + [H],418.8
C-C,C#CCC[CH2] + [CH]1CC1,413.1
C-H,C#CCC[CH]C1CC1 + [H],407.6
C-H,C#C[CH]CCC1CC1 + [H],374.2
C-C,C#CC[CH2] + [CH2]C1CC1,366.9
C-C,C#C[CH2] + [CH2]CC1CC1,330.1

CSc1ccc2cc(N(C)C)oc2c1

bond,radicals formed,enthalpy of homolysis (kJ/mol)
C-H,CSc1ccc2[c]c(N(C)C)oc2c1 + [H],504.8
C-H,CSc1[c]c2oc(N(C)C)cc2cc1 + [H],478.0
C-H,CSc1c[c]c2cc(N(C)C)oc2c1 + [H],473.7
C-H,CSc1[c]cc2cc(N(C)C)oc2c1 + [H],470.6
C-N,CSc1ccc2c[c]oc2c1 + C[N]C,443.1
C-H,[CH2]Sc1ccc2cc(N(C)C)oc2c1 + [H],389.6
C-H,[CH2]N(C)c1cc2ccc(SC)cc2o1 + [H],385.4
C-S,C[S] + CN(C)c1cc2cc[c]cc2o1,360.6
C-S,[CH3] + CN(C)c1cc2ccc([S])cc2o1,263.3
C-N,C[N]c1cc2ccc(SC)cc2o1 + [CH3],254.2